Calculated reaction thermochemistry (isolated molecules, 298.15 K, ±0.6 kcal/mol)

reaction: heat of reaction (kcal/mol)
C#CCCC(=S)OC + C ⇌ C#CCC + COC(C)=S: 1.9
C#CCCC(=S)OC + ClCl ⇌ C#CCCC(=S)OCCl + Cl: -27.3
C#CCCC(=S)OC + C ⇌ C#CC + CCC(=S)OC: 1.6
C#CCCC(=S)OC + [H][H] ⇌ C=CCCC(=S)OC: -40.7
COC(=O)c1nc([N+](=O)[O-])co1 + 3 [H][H] ⇌ COC(=O)c1nc(N)co1 + 2 O: -116.5
COC(=O)c1nc([N+](=O)[O-])co1 + O[N+](=O)[O-] ⇌ COC(=O)c1nc([N+](=O)[O-])c([N+](=O)[O-])o1 + O: -11.9
COC(=O)c1nc([N+](=O)[O-])co1 + C ⇌ COC=O + Cc1nc([N+](=O)[O-])co1: -1.4
COC(=O)c1nc([N+](=O)[O-])co1 + ClCl ⇌ COC(=O)c1nc([N+](=O)[O-])c(Cl)o1 + Cl: -22.8